## Bond dissociation enthalpies (computed, gas phase, 298.15 K, ±0.6 kcal/mol)

### CCN1CCC(CO)CC1

bond: radicals formed, bond dissociation enthalpy (kcal/mol)
- C-C: [CH3] + [CH2]N1CCC(CO)CC1, 81.3
- C-N: [CH2]C + OCC1CC[N]CC1, 80.4
- C-C: CCN1CC[CH]CC1 + [CH2]O, 86.3
- C-O: [CH2]C1CCN(CC)CC1 + [OH], 94.3
- C-H: [CH2]CN1CCC(CO)CC1 + [H], 100.9
- C-H: C[CH]N1CCC(CO)CC1 + [H], 92.3
- C-H: CCN1[CH]CC(CO)CC1 + [H], 92.0
- C-H: CCN1C[CH]C(CO)CC1 + [H], 100.5
- C-H: CCN1CC[C](CO)CC1 + [H], 97.8
- C-H: CCN1CCC([CH]O)CC1 + [H], 95.3
- O-H: CCN1CCC(C[O])CC1 + [H], 104.6

### Oc1ccc2cccc(O)c2c1

- C-O: [OH] + Oc1cccc2cc[c]cc12, 112.0
- C-O: Oc1ccc2ccc[c]c2c1 + [OH], 112.1
- O-H: [O]c1ccc2cccc(O)c2c1 + [H], 84.9
- C-H: Oc1[c]cc2cccc(O)c2c1 + [H], 113.9
- C-H: Oc1c[c]c2cccc(O)c2c1 + [H], 113.3
- C-H: Oc1ccc2[c]ccc(O)c2c1 + [H], 113.9
- C-H: Oc1ccc2c[c]cc(O)c2c1 + [H], 113.0
- C-H: Oc1ccc2cc[c]c(O)c2c1 + [H], 113.5
- O-H: [O]c1cccc2ccc(O)cc12 + [H], 80.5
- C-H: Oc1[c]c2c(O)cccc2cc1 + [H], 113.9

### OCc1cccc(Cc2ccccc2)c1

- C-O: [OH] + [CH2]c1cccc(Cc2ccccc2)c1, 81.2
- C-C: [CH2]O + [c]1cccc(Cc2ccccc2)c1, 99.0
- C-C: OCc1c[c]ccc1 + [CH2]c1ccccc1, 90.5
- C-C: [CH2]c1cccc(CO)c1 + [c]1ccccc1, 90.6
- O-H: [O]Cc1cccc(Cc2ccccc2)c1 + [H], 105.1
- C-H: O[CH]c1cccc(Cc2ccccc2)c1 + [H], 83.2
- C-H: OCc1[c]ccc(Cc2ccccc2)c1 + [H], 113.0
- C-H: OCc1c[c]cc(Cc2ccccc2)c1 + [H], 112.4
- C-H: OCc1cc[c]c(Cc2ccccc2)c1 + [H], 112.8
- C-H: OCc1cccc([CH]c2ccccc2)c1 + [H], 82.9
- C-H: OCc1cccc(Cc2[c]cccc2)c1 + [H], 112.6
- C-H: OCc1cccc(Cc2c[c]ccc2)c1 + [H], 112.5
- C-H: OCc1cccc(Cc2cc[c]cc2)c1 + [H], 112.9
- C-H: OCc1[c]c(Cc2ccccc2)ccc1 + [H], 113.1

### CC(C)c1cnc(CO)nc1

- C-C: [CH3] + C[CH]c1cnc(CO)nc1, 77.2
- C-C: C[CH]C + OCc1nc[c]cn1, 103.6
- C-C: CC(C)c1cn[c]nc1 + [CH2]O, 100.3
- C-O: [CH2]c1ncc(C(C)C)cn1 + [OH], 85.7
- C-H: [CH2]C(C)c1cnc(CO)nc1 + [H], 101.8
- C-H: C[C](C)c1cnc(CO)nc1 + [H], 92.0
- C-H: CC(C)c1[c]nc(CO)nc1 + [H], 106.3
- C-H: CC(C)c1cnc([CH]O)nc1 + [H], 80.3
- O-H: CC(C)c1cnc(C[O])nc1 + [H], 109.2

### C#Cc1cccc(S(=O)(=O)NCC(F)(F)F)c1

- C-C: [C]#C + O=S(=O)(NCC(F)(F)F)c1c[c]ccc1, 139.6
- C-S: C#Cc1c[c]ccc1 + O=[S](=O)NCC(F)(F)F, 84.8
- N-S: C#Cc1cccc([S](=O)=O)c1 + [NH]CC(F)(F)F, 73.9
- C-N: C#Cc1cccc(S([NH])(=O)=O)c1 + [CH2]C(F)(F)F, 89.5
- C-C: C#Cc1cccc(S(=O)(=O)N[CH2])c1 + F[C](F)F, 93.3
- C-F: C#Cc1cccc(S(=O)(=O)NC[C](F)F)c1 + [F], 127.4
- C-H: [C]#Cc1cccc(S(=O)(=O)NCC(F)(F)F)c1 + [H], 132.0
- C-H: C#Cc1[c]ccc(S(=O)(=O)NCC(F)(F)F)c1 + [H], 114.4
- C-H: C#Cc1c[c]cc(S(=O)(=O)NCC(F)(F)F)c1 + [H], 113.5
- C-H: C#Cc1cc[c]c(S(=O)(=O)NCC(F)(F)F)c1 + [H], 114.5
- N-H: C#Cc1cccc(S(=O)(=O)[N]CC(F)(F)F)c1 + [H], 102.1
- C-H: C#Cc1cccc(S(=O)(=O)N[CH]C(F)(F)F)c1 + [H], 95.8
- C-H: C#Cc1[c]c(S(=O)(=O)NCC(F)(F)F)ccc1 + [H], 115.8

### O=C(Nc1ccoc1)Nc1cc2ccccc2cn1

- C-N: O=[C]Nc1cc2ccccc2cn1 + [NH]c1ccoc1, 82.8
- C-N: [NH]C(=O)Nc1cc2ccccc2cn1 + [c]1ccoc1, 112.4
- C-N: O=[C]Nc1ccoc1 + [NH]c1cc2ccccc2cn1, 85.9
- C-N: [NH]C(=O)Nc1ccoc1 + [c]1cc2ccccc2cn1, 108.3
- N-H: O=C([N]c1ccoc1)Nc1cc2ccccc2cn1 + [H], 89.0
- C-H: O=C(Nc1[c]coc1)Nc1cc2ccccc2cn1 + [H], 120.2
- C-H: O=C(Nc1c[c]oc1)Nc1cc2ccccc2cn1 + [H], 119.5
- C-H: O=C(Nc1[c]occ1)Nc1cc2ccccc2cn1 + [H], 122.0
- N-H: O=C([N]c1cc2ccccc2cn1)Nc1ccoc1 + [H], 97.8
- C-H: O=C(Nc1ccoc1)Nc1[c]c2ccccc2cn1 + [H], 114.4
- C-H: O=C(Nc1ccoc1)Nc1cc2[c]cccc2cn1 + [H], 113.7
- C-H: O=C(Nc1ccoc1)Nc1cc2c[c]ccc2cn1 + [H], 112.8
- C-H: O=C(Nc1ccoc1)Nc1cc2cc[c]cc2cn1 + [H], 113.4
- C-H: O=C(Nc1ccoc1)Nc1cc2ccc[c]c2cn1 + [H], 113.5
- C-H: O=C(Nc1ccoc1)Nc1cc2ccccc2[c]n1 + [H], 107.6

### COC(=O)CBCc1ccccc1

- C-O: [CH3] + [O]C(=O)CBCc1ccccc1, 86.9
- C-O: C[O] + O=[C]CBCc1ccccc1, 100.4
- C-C: CO[C]=O + [CH2]BCc1ccccc1, 88.1
- C-B: [CH2]C(=O)OC + [BH]Cc1ccccc1, 102.2
- C-B: [BH]CC(=O)OC + [CH2]c1ccccc1, 93.4
- C-C: [CH2]BCC(=O)OC + [c]1ccccc1, 95.9
- C-H: [CH2]OC(=O)CBCc1ccccc1 + [H], 99.1
- C-H: COC(=O)[CH]BCc1ccccc1 + [H], 93.5
- B-H: COC(=O)C[B]Cc1ccccc1 + [H], 104.1
- C-H: COC(=O)CB[CH]c1ccccc1 + [H], 82.7
- C-H: COC(=O)CBCc1[c]cccc1 + [H], 112.6
- C-H: COC(=O)CBCc1c[c]ccc1 + [H], 112.5
- C-H: COC(=O)CBCc1cc[c]cc1 + [H], 113.0

### C#Cc1ccc(OC(C)=O)cc1

- C-C: [C]#C + CC(=O)Oc1cc[c]cc1, 140.2
- C-O: C#Cc1cc[c]cc1 + CC([O])=O, 100.0
- C-O: C#Cc1ccc([O])cc1 + C[C]=O, 74.2
- C-C: C#Cc1ccc(O[C]=O)cc1 + [CH3], 93.2
- C-H: [C]#Cc1ccc(OC(C)=O)cc1 + [H], 130.4
- C-H: C#Cc1[c]cc(OC(C)=O)cc1 + [H], 114.1
- C-H: C#Cc1c[c]c(OC(C)=O)cc1 + [H], 113.7
- C-H: C#Cc1ccc(OC([CH2])=O)cc1 + [H], 98.5